## Calculated conformers of CO[C@H]1[C@H](N)[C@H](Br)[C@H]1S(N)(=O)=O (isolated molecules, atoms numbered as in the SMILES, hydrogens last, ±0.4 kJ/mol)

conformer	shape	energy above the lowest (kJ/mol)
1	C1-O2-C3-C4 69°; C3-C4-N5-H18 -68°; C6-C8-S9-N10 161°; C8-S9-N10-H22 76°; hydrogen bond N10-H···O2 2.11 Å	0.0
2	C1-O2-C3-C4 70°; C3-C4-N5-H18 -68°; C6-C8-S9-N10 165°; C8-S9-N10-H22 149°; hydrogen bond N10-H···O2 2.28 Å	3.6
3	C1-O2-C3-C4 168°; C3-C4-N5-H18 -48°; C6-C8-S9-N10 56°; C8-S9-N10-H22 87°	7.4
4	C1-O2-C3-C4 170°; C3-C4-N5-H18 -71°; C6-C8-S9-N10 -72°; C8-S9-N10-H22 -109°	10.0
5	C1-O2-C3-C4 66°; C3-C4-N5-H18 78°; C6-C8-S9-N10 162°; C8-S9-N10-H22 -55°; hydrogen bond N10-H···O2 2.13 Å	10.2